Computed conformers of O[C@H]([C@@H](O)CC(F)F)[C@H]1CO1 (gas phase, atoms numbered as in the SMILES, hydrogens last, ±0.004 eV)

{"conformer": "1", "shape": "H12-O1-C2-C3 35°; O1-C2-C3-O4 -50°; C2-C3-O4-H15 -56°; C2-C3-C5-C6 180°; C3-C5-C6-F7 -64°; hydrogen bond O1-H···O4 2.15 Å; hydrogen bond O4-H···O11 2.05 Å", "delta_e_ev": 0.000}
{"conformer": "2", "shape": "H12-O1-C2-C3 84°; O1-C2-C3-O4 50°; C2-C3-O4-H15 -42°; C2-C3-C5-C6 -179°; C3-C5-C6-F7 -65°; hydrogen bond O1-H···O11 2.13 Å; hydrogen bond O4-H···O1 2.15 Å", "delta_e_ev": 0.033}
{"conformer": "3", "shape": "H12-O1-C2-C3 180°; O1-C2-C3-O4 55°; C2-C3-O4-H15 -48°; C2-C3-C5-C6 178°; C3-C5-C6-F7 -66°; hydrogen bond O4-H···O1 2.19 Å", "delta_e_ev": 0.045}
{"conformer": "4", "shape": "H12-O1-C2-C3 37°; O1-C2-C3-O4 -52°; C2-C3-O4-H15 -54°; C2-C3-C5-C6 56°; C3-C5-C6-F7 169°; hydrogen bond O1-H···O4 2.18 Å; hydrogen bond O4-H···O11 2.03 Å", "delta_e_ev": 0.073}
{"conformer": "5", "shape": "H12-O1-C2-C3 93°; O1-C2-C3-O4 170°; C2-C3-O4-H15 174°; C2-C3-C5-C6 165°; C3-C5-C6-F7 177°; hydrogen bond O1-H···O11 2.09 Å", "delta_e_ev": 0.079}